## Calculated heats of reaction (gas phase, 298.15 K, ±3 kJ/mol)

{"reaction": "CC(=O)NCN(C)C(=O)CS + ClCl -> CC(=O)NCN(CCl)C(=O)CS + Cl", "delta_h_kj_per_mol": -127, "gibbs_energy_of_reaction_kj_per_mol": -123}